Isomers, calculated (isolated molecules, 298.15 K, machine-learned potential, ±0.7 kcal/mol)

C13H14F3N:

isomer: ΔH relative to the lowest isomer listed (kcal/mol)
- FC(F)(F)c1ccc(C/N=C/C2CCC2)cc1: 9.7
- C=C[C@H](N/C=C/C)c1ccc(C(F)(F)F)cc1: 7.2
- C=CCC/C(=N\C)c1ccc(C(F)(F)F)cc1: 4.6
- C=C(C)C/C(=N\C)c1ccc(C(F)(F)F)cc1: 0.0

C12H16NP:

- CP(C)/C=C(/c1ccncc1)C1CC1: 36.0
- CP(C)/C=C/[C@H]1C[C@@H]1c1ccncc1: 34.2
- CP(C)C=C=CCc1ccc(N)cc1: 32.3
- CP(C)CC=C=Cc1ccc(N)cc1: 31.8
- CP(C)/C=C/C=N/Cc1ccccc1: 25.4
- C=C(/C=C/P(C)C)c1ccc(N)cc1: 19.1
- CP(C)[C@H]1CCC=C1c1ccncc1: 11.7
- Cc1ccc(/C=C/C=N/P(C)C)cc1: 10.6
- CC(C)(C)[P@H]Cc1ccc(C#N)cc1: 7.1
- Cc1ccc([C@H](C#N)CP(C)C)cc1: 2.2
- Cc1ccc(C[C@H](C#N)P(C)C)cc1: 0.0